Bond dissociation enthalpies, calculated (gas phase, 298.15 K, from a machine-learned potential, ±2 kJ/mol):

FCC(=S)COC(F)(F)F:

bond: radicals formed, bond dissociation enthalpy (kJ/mol)
C-F: FCC(=S)CO[C](F)F + [F], 535.3
C-O: [O]CC(=S)CF + F[C](F)F, 430.1
C-F: [F] + [CH2]C(=S)COC(F)(F)F, 374.3
C-C: [CH2]F + FC(F)(F)OC[C]=S, 347.0
C-C: FC[C]=S + [CH2]OC(F)(F)F, 337.5
C-H: FCC(=S)[CH]OC(F)(F)F + [H], 326.9
C-H: F[CH]C(=S)COC(F)(F)F + [H], 326.8
C-O: [CH2]C(=S)CF + [O]C(F)(F)F, 313.5

FCC(=S)Cc1ccc(Cl)cc1:

C-H: FCC(=S)Cc1c[c]c(Cl)cc1 + [H], 479.0
C-H: FCC(=S)Cc1[c]cc(Cl)cc1 + [H], 474.5
C-Cl: FCC(=S)Cc1cc[c]cc1 + [Cl], 405.9
C-F: [F] + [CH2]C(=S)Cc1ccc(Cl)cc1, 391.2
C-C: [CH2]F + S=[C]Cc1ccc(Cl)cc1, 360.0
C-C: [CH2]C(=S)CF + Clc1cc[c]cc1, 353.0
C-H: FCC(=S)[CH]c1ccc(Cl)cc1 + [H], 331.3
C-H: F[CH]C(=S)Cc1ccc(Cl)cc1 + [H], 329.4
C-C: FC[C]=S + [CH2]c1ccc(Cl)cc1, 301.4

N#CC(=S)CCC(=O)O:

O-H: N#CC(=S)CCC([O])=O + [H], 464.3
C-O: N#CC(=S)CC[C]=O + [OH], 462.3
C-C: [C]#N + O=C(O)CC[C]=S, 457.8
C-H: N#CC(=S)C[CH]C(=O)O + [H], 403.1
C-C: [CH2]CC(=S)C#N + O=[C]O, 392.1
C-C: N#C[C]=S + [CH2]CC(=O)O, 346.4
C-H: N#CC(=S)[CH]CC(=O)O + [H], 338.2
C-C: [CH2]C(=S)C#N + [CH2]C(=O)O, 284.3

N#CCC(=S)CC1CO1:

C-H: N#CCC(=S)CC1[CH]O1 + [H], 437.8
C-H: N#CCC(=S)C[C]1CO1 + [H], 428.8
C-C: [C]#N + [CH2]C(=S)CC1CO1, 421.3
C-C: N#CC[C]=S + [CH2]C1CO1, 355.9
C-H: N#CCC(=S)[CH]C1CO1 + [H], 344.9
C-H: N#C[CH]C(=S)CC1CO1 + [H], 335.0
C-C: [CH2]C(=S)CC#N + [CH]1CO1, 324.1
C-C: [CH2]C#N + S=[C]CC1CO1, 316.9

NC(=O)C(=S)CC(F)(F)F:

C-F: NC(=O)C(=S)C[C](F)F + [F], 528.7
N-H: [NH]C(=O)C(=S)CC(F)(F)F + [H], 480.2
C-H: NC(=O)C(=S)[CH]C(F)(F)F + [H], 371.8
C-C: NC(=O)[C]=S + [CH2]C(F)(F)F, 358.8
C-N: [NH2] + O=[C]C(=S)CC(F)(F)F, 343.3
C-C: N[C]=O + FC(F)(F)C[C]=S, 336.3
C-C: [CH2]C(=S)C(N)=O + F[C](F)F, 323.9

NC(=O)C(=S)COC(F)(F)F:

C-F: NC(=O)C(=S)CO[C](F)F + [F], 536.3
N-H: [NH]C(=O)C(=S)COC(F)(F)F + [H], 488.2
C-O: NC(=O)C(=S)C[O] + F[C](F)F, 435.1
C-C: NC(=O)[C]=S + [CH2]OC(F)(F)F, 352.2
C-N: [NH2] + O=[C]C(=S)COC(F)(F)F, 347.1
C-C: N[C]=O + FC(F)(F)OC[C]=S, 337.3
C-H: NC(=O)C(=S)[CH]OC(F)(F)F + [H], 318.6
C-O: [CH2]C(=S)C(N)=O + [O]C(F)(F)F, 316.1